Bond dissociation enthalpies of COCC(=O)C=CCCl, calculated (isolated molecules, 298.15 K, from a machine-learned potential, ±2 kJ/mol)

| bond | radicals formed | bond dissociation enthalpy (kJ/mol) |
| --- | --- | --- |
| C-H | COCC(=O)[C]=CCCl + hydrogen atom, [H] | 457.8 |
| C-H | COCC(=O)C=[C]CCl + hydrogen atom, [H] | 453.3 |
| C-C | [CH]=CC(=O)COC + [CH2]Cl | 415.0 |
| C-H | [CH2]OCC(=O)C=CCCl + hydrogen atom, [H] | 403.7 |
| C-C | COC[C]=O + [CH]=CCCl | 401.4 |
| C-O | methyl radical, [CH3] + [O]CC(=O)C=CCCl | 348.2 |
| C-H | CO[CH]C(=O)C=CCCl + hydrogen atom, [H] | 347.4 |
| C-H | COCC(=O)C=C[CH]Cl + hydrogen atom, [H] | 334.5 |
| C-C | [CH2]OC + O=[C]C=CCCl | 329.2 |
| C-O | methoxy radical, C[O] + [CH2]C(=O)C=CCCl | 323.1 |
| C-Cl | [CH2]C=CC(=O)COC + chlorine atom, [Cl] | 272.2 |